Deprotonation enthalpies, calculated (gas phase, 298.15 K, ±0.5 kcal/mol)

COC(CCC(N)=O)CC1CC1:

ion formed: atom | deprotonation enthalpy (kcal/mol)
- COC(CCC([NH-])=O)CC1CC1: N | 357.1
- COC(C[CH-]C(N)=O)CC1CC1: C | 369.3

COC(CN)CCF:

- COC(C[NH-])CCF: N | 389.7

COC(CN)CCO:

- COC(CN)CC[O-]: O | 368.2

COC(CO)CCCN:

- COC(C[O-])CCCN: O | 372.3

COC(CO)CCc1ccccc1:

- COC(C[O-])CCc1ccccc1: O | 368.2